Calculated isomers (isolated molecules, 298.15 K):

**C16H23N3 (±0.3 kcal/mol)**

{"isomer": "CC(C)[C@H]1C[C@@H]([C@H](C)c2cc[nH]n2)[C@H]2C[C@@]2(C#N)C1", "relative_enthalpy_kcal_per_mol": 0.0}
{"isomer": "CC(C)[C@H]1C[C@H]([C@@H](C)c2cc[nH]n2)[C@H]2C[C@]2(C#N)C1", "relative_enthalpy_kcal_per_mol": 27.9}
{"isomer": "CC(C)[C@H]1C[C@@H]([C@H](C)c2cc[nH]n2)[C@H]2C[C@]2(C#N)C1", "relative_enthalpy_kcal_per_mol": 30.3}
{"isomer": "CC(C)[C@H]1C[C@H]([C@@H](C)c2cc[nH]n2)[C@@H]2C[C@]2(C#N)C1", "relative_enthalpy_kcal_per_mol": 0.2}

**C14H14O2 (±0.3 kcal/mol)**

{"isomer": "CC(=O)/C=C/C=C\\C=C/Oc1ccccc1", "relative_enthalpy_kcal_per_mol": 1.7}
{"isomer": "CC(=O)/C=C/C=C\\C=C\\Oc1ccccc1", "relative_enthalpy_kcal_per_mol": 1.8}
{"isomer": "CC(=O)/C=C/C=C/C=C\\Oc1ccccc1", "relative_enthalpy_kcal_per_mol": 0.0}
{"isomer": "CC(=O)/C=C/C=C/C=C/Oc1ccccc1", "relative_enthalpy_kcal_per_mol": 0.4}

**C11H19NOSi (±0.6 kcal/mol)**

{"isomer": "CN(/C=C/[Si](C)(C)C)Cc1ccco1", "relative_enthalpy_kcal_per_mol": 39.0}
{"isomer": "C[Si](C)(C)[C@H](CO)Cc1ccncc1", "relative_enthalpy_kcal_per_mol": 12.0}
{"isomer": "CC(=O)N/C=C/C=C/C=C/[Si](C)(C)C", "relative_enthalpy_kcal_per_mol": 23.0}
{"isomer": "C[Si](C)(C)[C@H](O)Cc1ccc(N)cc1", "relative_enthalpy_kcal_per_mol": 6.2}
{"isomer": "C[Si](C)(C)C[C@](N)(O)c1ccccc1", "relative_enthalpy_kcal_per_mol": 0.0}
{"isomer": "CN(/C=C/c1ccco1)C[Si](C)(C)C", "relative_enthalpy_kcal_per_mol": 40.4}

**C11H12FNO2 (±0.2 kcal/mol)**

{"isomer": "CC(=O)N/C=C(/O)Cc1ccc(F)cc1", "relative_enthalpy_kcal_per_mol": 5.9}
{"isomer": "CC(=O)N/C=C(\\O)Cc1ccc(F)cc1", "relative_enthalpy_kcal_per_mol": 0.0}

**C5H8BNO5 (±0.2 kcal/mol)**

{"isomer": "COC(=O)[C@H]1C(=O)N[C@H]1B(O)O", "relative_enthalpy_kcal_per_mol": 0.0}
{"isomer": "COC(=O)[C@H]1C(=O)N[C@@H]1B(O)O", "relative_enthalpy_kcal_per_mol": 1.1}

**C12H22N2O3Si (±0.3 kcal/mol)**

{"isomer": "CC(=O)[C@H]1[C@@H]2CCC[C@H]2N([Si](C)(C)C)[C@@H]1[N+](=O)[O-]", "relative_enthalpy_kcal_per_mol": 8.4}
{"isomer": "CC(=O)[C@H]1[C@H]2CCC[C@@H]2N([Si](C)(C)C)[C@H]1[N+](=O)[O-]", "relative_enthalpy_kcal_per_mol": 11.8}
{"isomer": "CC(=O)[C@H]1[C@H]2CCC[C@H]2N([Si](C)(C)C)[C@@H]1[N+](=O)[O-]", "relative_enthalpy_kcal_per_mol": 0.0}
{"isomer": "CC(=O)[C@H]1[C@H]2CCC[C@@H]2N([Si](C)(C)C)[C@@H]1[N+](=O)[O-]", "relative_enthalpy_kcal_per_mol": 9.6}